A distorted molecule, calculated positions (nm), displacements from the relaxed shape (nm), forces (kJ/mol/nm, ±9) and work on the way back, half of force times distance (kJ/mol). Atoms in the order of the SMILES, hydrogens last

**CCO/C=C\C(C)(C)C**

25
positions, displacements, forces, work
C 0.1999 0.2181 0.2162 0.0046 0.0055 -0.0026 2007 -6559 6473 21.8
C 0.2340 0.1005 0.1291 0.0026 0.0035 0.0000 -2454 -1598 5042 6.0
O 0.1218 0.0693 0.0600 0.0038 0.0019 0.0117 -2313 -2187 -2936 23.6
C 0.1417 -0.0346 -0.0354 0.0038 -0.0006 0.0049 -3938 -681 -1085 9.9
C 0.0271 -0.1052 -0.1067 -0.0111 -0.0068 -0.0053 15538 2536 2628 101.8
C -0.0930 -0.0790 -0.0817 0.0170 -0.0044 0.0009 -14408 1348 2368 124.4
C -0.1844 -0.1822 -0.1552 0.0024 -0.0035 0.0088 -1493 -357 -3183 15.2
C -0.1419 -0.0971 0.0749 0.0075 -0.0084 0.0102 -5259 9808 -6901 96.1
C -0.1502 0.0698 -0.1375 -0.0028 0.0044 -0.0053 3331 -1355 2146 13.3
H 0.2831 0.2404 0.2915 0.0040 0.0032 0.0078 -826 -233 -1216 6.8
H 0.1181 0.1812 0.2815 0.0085 -0.0057 0.0008 70 799 -457 2.2
H 0.1802 0.2943 0.1650 0.0101 -0.0061 0.0054 -1832 6002 -3894 38.1
H 0.3026 0.1326 0.0718 -0.0135 0.0106 0.0072 5182 1667 -4428 42.1
H 0.2674 0.0109 0.1855 0.0094 0.0022 -0.0022 70 590 -3 -1.0
H 0.2464 -0.0504 -0.0544 0.0046 0.0078 0.0063 135 -413 -279 2.2
H 0.0661 -0.1777 -0.1674 -0.0026 -0.0040 0.0055 592 -1634 -1586 1.9
H -0.1757 -0.2962 -0.1420 -0.0132 -0.0166 -0.0114 318 1711 627 19.9
H -0.3017 -0.1578 -0.1455 -0.0074 0.0064 0.0071 2628 -381 -296 12.0
H -0.1514 -0.1723 -0.2705 0.0111 -0.0012 -0.0005 -1131 -136 2050 6.7
H -0.0983 -0.0095 0.1130 -0.0006 0.0058 -0.0132 291 639 1604 8.8
H -0.2672 -0.0840 0.0656 -0.0101 -0.0104 -0.0103 3348 -234 585 18.7
H -0.1231 -0.1789 0.1093 0.0018 0.0093 0.0076 2464 -8840 3848 24.3
H -0.1268 0.0760 -0.2421 -0.0025 -0.0001 -0.0039 -239 113 -369 -1.0
H -0.0959 0.1481 -0.0787 -0.0033 0.0063 -0.0014 -96 -558 -678 1.1
H -0.2490 0.0790 -0.1075 0.0053 -0.0038 0.0111 -1984 -44 -62 5.5

Sum of the work: 600.4 kJ/mol. Energy above the relaxed shape: 569.6 kJ/mol